## Computed conformers (gas phase, atoms numbered as in the SMILES, hydrogens last, machine-learned potential, ±0.4 kJ/mol)

### N#C[C@@](N)(CF)CCl

conformer: shape | energy above the lowest (kJ/mol)
1: C2-C3-N4-H9 60°; C2-C3-C5-F6 -64°; C2-C3-C7-Cl8 64° | 0.0
2: C2-C3-N4-H9 -50°; C2-C3-C5-F6 -65°; C2-C3-C7-Cl8 -59° | 0.7
3: C2-C3-N4-H9 -53°; C2-C3-C5-F6 -63°; C2-C3-C7-Cl8 -176° | 5.4
4: C2-C3-N4-H9 173°; C2-C3-C5-F6 -68°; C2-C3-C7-Cl8 -66° | 9.8
5: C2-C3-N4-H9 51°; C2-C3-C5-F6 -178°; C2-C3-C7-Cl8 58° | 13.0

### N#CC(N)(CF)CF

1: C2-C3-N4-H9 48°; C2-C3-C5-F6 58°; C2-C3-C7-F8 64° | 0.0
2: C2-C3-N4-H9 -67°; C2-C3-C5-F6 -176°; C2-C3-C7-F8 56° | 5.4
3: C2-C3-N4-H9 -171°; C2-C3-C5-F6 66°; C2-C3-C7-F8 69° | 8.5
4: C2-C3-N4-H9 51°; C2-C3-C5-F6 -178°; C2-C3-C7-F8 56° | 12.9
5: C2-C3-N4-H9 -176°; C2-C3-C5-F6 -56°; C2-C3-C7-F8 -61° | 18.2

### N#C[C@@](N)(CF)Cc1ccccc1

1: C2-C3-N4-H14 60°; C2-C3-C5-F6 -63°; C2-C3-C7-C8 66°; C3-C7-C8-C9 -87° | 0.0
2: C2-C3-N4-H14 61°; C2-C3-C5-F6 -65°; C2-C3-C7-C8 -64°; C3-C7-C8-C9 80° | 3.8
3: C2-C3-N4-H14 -70°; C2-C3-C5-F6 -177°; C2-C3-C7-C8 70°; C3-C7-C8-C9 95° | 6.0
4: C2-C3-N4-H14 -67°; C2-C3-C5-F6 -180°; C2-C3-C7-C8 -62°; C3-C7-C8-C9 84° | 6.8
5: C2-C3-N4-H14 -65°; C2-C3-C5-F6 173°; C2-C3-C7-C8 -61°; C3-C7-C8-C9 85° | 8.0

### N#C[C@@](N)(CF)c1cccs1

1: C2-C3-N4-H12 63°; C2-C3-C5-F6 -64°; C2-C3-C7-C8 -24° | 0.0
2: C2-C3-N4-H12 -57°; C2-C3-C5-F6 -63°; C2-C3-C7-C8 155° | 5.1
3: C2-C3-N4-H12 57°; C2-C3-C5-F6 177°; C2-C3-C7-C8 -20° | 12.8
4: C2-C3-N4-H12 -70°; C2-C3-C5-F6 57°; C2-C3-C7-C8 156° | 13.6
5: C2-C3-N4-H12 -70°; C2-C3-C5-F6 -177°; C2-C3-C7-C8 135° | 15.7

### N#C[C@@](N)(CN)C1CCC1

1: C2-C3-N4-H11 66°; C2-C3-C5-N6 -61°; C3-C5-N6-H15 -163°; C2-C3-C7-C8 -50° | 0.0
2: C2-C3-N4-H11 50°; C2-C3-C5-N6 179°; C3-C5-N6-H15 46°; C2-C3-C7-C8 -53° | 5.8
3: C2-C3-N4-H11 -52°; C2-C3-C5-N6 -59°; C3-C5-N6-H15 -165°; C2-C3-C7-C8 -57° | 9.1
4: C2-C3-N4-H11 169°; C2-C3-C5-N6 -178°; C3-C5-N6-H15 152°; C2-C3-C7-C8 54° | 9.9

### N#C[C@@](N)(CN)Cc1ccc(Cl)cc1

1: C2-C3-N4-H15 66°; C2-C3-C5-N6 -61°; C3-C5-N6-H19 78°; C2-C3-C7-C8 67°; C3-C7-C8-C9 92° | 0.0
2: C2-C3-N4-H15 -51°; C2-C3-C5-N6 -62°; C3-C5-N6-H19 79°; C2-C3-C7-C8 -62°; C3-C7-C8-C9 80° | 4.7
3: C2-C3-N4-H15 -46°; C2-C3-C5-N6 -61°; C3-C5-N6-H19 77°; C2-C3-C7-C8 -168°; C3-C7-C8-C9 105° | 6.8
4: C2-C3-N4-H15 53°; C2-C3-C5-N6 -180°; C3-C5-N6-H19 46°; C2-C3-C7-C8 66°; C3-C7-C8-C9 95° | 7.6
5: C2-C3-N4-H15 52°; C2-C3-C5-N6 -179°; C3-C5-N6-H19 44°; C2-C3-C7-C8 -65°; C3-C7-C8-C9 75° | 11.2